Computed heats of reaction (isolated molecules, 298.15 K, ±2 kJ/mol)

reaction: type, ΔH (kJ/mol), ΔG (kJ/mol)
CSCC=CCN(C)C + water (O) = CSCC(O)CCN(C)C: addition of water to the C=C bond, -53, -1
CSCC=CCN=[N+]=[N-] + chlorine (ClCl) = [N-]=[N+]=NCC=CCSCCl + hydrogen chloride (Cl): chlorination of a saturated carbon, -111, -106
CSCC=CCOO + methane (C) = CC=CCSC + methyl hydroperoxide (COO): exchange of groups with methane, 20, 10
CSCC=CCS + chlorine (ClCl) = SCC=CCSCCl + hydrogen chloride (Cl): chlorination of a saturated carbon, -115, -111
CSCC=CCSC + hydrogen chloride (Cl) = CSCCC(Cl)CSC: addition of hydrogen chloride to the C=C bond, -54, -13
CSCC=CC[N+](=O)[O-] + hydrogen ([H][H]) = CSCCCC[N+](=O)[O-]: hydrogenation of the C=C bond, -122, -83